Geometry and vibrations, computed (gas phase, Å, at the energy minimum)

O=[N+]([O-])c1ccc(CSSCC2CC2)cc1, C11H13NO2S2

29
O=[N+]([O-])c1ccc(CSSCC2CC2)cc1 C11H13NO2S2
C -2.6811 -0.8296 -0.2735
C 1.7752 -2.1393 -0.8864
H 2.1974 -2.2077 -1.8863
O 1.5802 4.1530 0.1569
C 1.7707 -0.7306 -0.3882
H 1.8882 2.4825 -1.5156
C 1.4878 0.8416 1.4309
H -2.8044 -1.9730 1.6281
H -2.5547 1.0380 0.9202
H 2.0392 0.1299 -2.3337
C 1.8906 0.3322 -1.2823
C 1.5996 1.8757 0.5109
H 1.3347 1.0682 2.4740
C 1.8047 1.6466 -0.8391
H -1.2554 -1.0438 1.4036
S -0.8829 -1.6877 -2.2413
H -4.1174 0.1276 1.1290
H -2.0629 0.2921 -1.9987
C -1.6331 -0.3642 -1.2371
H -3.4709 -1.4252 -0.7102
C -2.2965 -1.1555 1.1405
H 2.3369 -2.7968 -0.2212
H 1.4737 -1.2836 1.6658
N 1.4978 3.2602 0.9874
O 1.3338 3.4352 2.1858
C -3.0766 0.0946 0.8471
H -0.8464 0.1894 -0.7243
S 0.0979 -2.8681 -0.9114
C 1.5738 -0.4617 0.9691

Frequencies (harmonic, cm-1): 28, 31, 40, 57, 68, 79, 109, 142, 189, 221, 236, 249, 319, 340, 355, 393, 409, 419, 504, 522, 529, 634, 640, 687, 701, 711, 774, 776, 813, 815, 843, 850, 870, 872, 874, 896, 941, 984, 995, 1001, 1035, 1049, 1075, 1115, 1119, 1133, 1140, 1157, 1197, 1201, 1224, 1228, 1258, 1261, 1266, 1333, 1349, 1385, 1410, 1446, 1459, 1469, 1474, 1516, 1533, 1585, 1647, 1654, 3035, 3057, 3100, 3125, 3142, 3150, 3171, 3184, 3197, 3231, 3233, 3234, 3244
Zero-point energy: 590.6 kJ/mol
Entropy at 298.15 K (vibrations below 60 cm^-1 counted as 60): 538.6 J/(mol K)
Rotational constants (GHz): 0.634, 0.288, 0.243

OB(O)CSSCC(F)F, C3H7BF2O2S2

17
OB(O)CSSCC(F)F C3H7BF2O2S2
H -0.2996 1.5624 -0.4170
H -1.5672 -2.3150 0.5363
H -1.2679 -0.7711 -1.5068
F -1.1512 -3.9069 -0.5805
B 1.0588 2.4236 1.1228
H 1.4224 1.3796 -0.7675
O 0.5197 3.6630 1.0086
C 0.6712 1.3477 0.0244
C -0.7903 -1.7447 -1.4228
H 0.8432 4.2608 1.6867
H 2.2488 1.2628 2.1412
H -0.7488 -2.2080 -2.4090
F -2.8916 -2.6309 -0.9188
S 0.7007 -0.3169 0.7381
C -1.5947 -2.6285 -0.5057
S 0.9204 -1.5449 -0.8690
O 1.9263 2.1671 2.1391

Frequencies (harmonic, cm-1): 26, 39, 45, 68, 89, 141, 151, 236, 287, 336, 388, 443, 462, 494, 539, 565, 578, 637, 751, 777, 811, 843, 850, 1029, 1035, 1045, 1094, 1096, 1152, 1171, 1225, 1269, 1370, 1395, 1424, 1434, 1453, 1461, 3050, 3070, 3111, 3118, 3138, 3838, 3848
Zero-point energy: 307.3 kJ/mol
Entropy at 298.15 K (vibrations below 60 cm^-1 counted as 60): 465.3 J/(mol K)
Rotational constants (GHz): 2.128, 0.364, 0.342

OB(O)CSSCCl, C2H6BClO2S2

14
OB(O)CSSCCl C2H6BClO2S2
H 1.6741 -0.9047 1.6329
H -0.2642 3.5027 -0.9303
H -1.5660 2.9009 0.1351
O 0.9312 -2.4078 -1.0453
H -1.2022 -0.8281 -0.4962
Cl -1.4381 1.6958 -1.8752
B 0.8037 -1.6509 0.0744
S -0.5819 0.4021 1.4831
O 1.8782 -1.4794 0.8901
C -0.7455 2.6206 -0.5163
C -0.6259 -1.0526 0.3975
S 0.5115 1.7464 0.4167
H 1.8202 -2.7569 -1.1421
H -1.1952 -1.7882 0.9756

Frequencies (harmonic, cm-1): 28, 46, 75, 92, 165, 213, 253, 325, 356, 432, 491, 521, 584, 638, 682, 715, 752, 802, 846, 860, 1029, 1046, 1115, 1172, 1187, 1254, 1377, 1419, 1438, 1457, 3034, 3090, 3132, 3169, 3817, 3852
Zero-point energy: 248.0 kJ/mol
Entropy at 298.15 K (vibrations below 60 cm^-1 counted as 60): 425.9 J/(mol K)
Rotational constants (GHz): 1.620, 0.755, 0.626

OB(O)CSSCOc1ccccc1, C8H11BO3S2

25
OB(O)CSSCOc1ccccc1 C8H11BO3S2
H 3.5691 1.9747 1.9706
H -1.4396 -2.7458 0.3638
O -2.0426 0.8994 -3.6857
B -1.6572 0.3370 -2.5072
C -1.0015 -1.9427 0.9478
H -1.5570 0.5274 -4.4257
O -0.6915 -0.6169 -2.5179
C 2.8240 1.2812 1.6097
H 3.5017 1.3451 -0.4294
H 1.7853 -0.2437 -1.2447
H -0.4884 -0.9666 -1.6400
H 0.2029 -0.5498 2.7298
O 0.0056 -1.3881 0.1276
C -2.3644 0.8412 -1.1825
C 1.8277 0.0395 -0.2023
H -3.0805 1.6383 -1.3718
C 1.8947 0.7362 2.4830
H 1.9097 1.0066 3.5292
S -2.3166 -0.7861 1.4084
C 2.7844 0.9282 0.2630
S -3.2748 -0.5205 -0.3610
H -1.6349 1.2033 -0.4572
C 0.9245 -0.1572 2.0313
H -0.5827 -2.3374 1.8753
C 0.9021 -0.5035 0.6860

Frequencies (harmonic, cm-1): 22, 31, 57, 78, 96, 110, 153, 192, 215, 242, 309, 335, 372, 418, 446, 490, 518, 519, 550, 576, 623, 634, 701, 703, 723, 762, 780, 788, 804, 823, 833, 905, 955, 980, 1001, 1015, 1039, 1043, 1061, 1090, 1108, 1120, 1174, 1184, 1200, 1232, 1282, 1324, 1351, 1362, 1376, 1438, 1454, 1475, 1494, 1533, 1642, 1650, 3054, 3060, 3126, 3151, 3188, 3194, 3204, 3213, 3225, 3699, 3848
Zero-point energy: 498.6 kJ/mol
Entropy at 298.15 K (vibrations below 60 cm^-1 counted as 60): 502.6 J/(mol K)
Rotational constants (GHz): 0.752, 0.390, 0.295

OB(O)CSSCS, C2H7BO2S3

15
OB(O)CSSCS C2H7BO2S3
S 0.5127 -1.4817 -0.6858
H 1.8530 -0.2661 1.9409
C -0.9270 -1.4714 -1.7919
H -1.2553 0.8289 0.5669
C -0.5852 0.4497 1.3366
H 1.6201 2.9741 1.1686
O 0.7562 2.5671 1.0725
H -1.1090 0.5636 2.2911
S -0.3563 -1.4956 -3.4998
O 1.9507 0.6784 1.7880
H -1.5105 -2.3764 -1.6435
H 0.1883 -0.2736 -3.4835
S -0.3741 -1.3431 1.1440
H -1.5458 -0.6005 -1.5964
B 0.7819 1.2466 1.3923

Frequencies (harmonic, cm-1): 26, 58, 63, 87, 133, 184, 238, 241, 277, 356, 431, 490, 526, 588, 641, 707, 716, 758, 790, 801, 842, 981, 1030, 1049, 1111, 1154, 1181, 1224, 1379, 1419, 1452, 1458, 2703, 3034, 3081, 3106, 3149, 3808, 3851
Zero-point energy: 269.9 kJ/mol
Entropy at 298.15 K (vibrations below 60 cm^-1 counted as 60): 441.2 J/(mol K)
Rotational constants (GHz): 1.947, 0.572, 0.509

OCCCSSCC1CC1, C7H14OS2

24
OCCCSSCC1CC1 C7H14OS2
H 2.1878 1.7325 -0.5199
C -0.1218 -0.5366 2.4071
H 1.0624 1.8473 -2.6711
H 1.5977 -2.3981 1.3570
H -0.6544 -3.2154 2.0957
H 1.0066 -2.3122 -0.3643
H -1.0702 -0.1344 2.7610
H -1.2595 -3.1275 0.3809
H 0.5193 3.2109 -1.7025
C -0.5886 -2.7356 1.1299
H -1.5737 2.0176 -1.1572
C -0.2829 -1.2630 1.1062
H 0.2711 -1.2082 3.1753
O -0.9861 0.2852 -2.1355
S 1.0896 0.8237 2.3674
C -0.9568 1.7037 -2.0029
H -0.7468 -0.6909 0.3139
H -1.3416 2.1806 -2.9077
S 0.3274 2.0632 0.9510
C 0.7646 -2.2477 0.6855
C 0.4823 2.1225 -1.7884
H -1.8934 0.0173 -2.2869
C 1.1327 1.4729 -0.5746
H 1.0342 0.3921 -0.6197

Frequencies (harmonic, cm-1): 29, 51, 54, 83, 117, 158, 176, 207, 232, 263, 273, 347, 366, 423, 498, 544, 684, 710, 783, 799, 805, 854, 885, 888, 941, 946, 988, 1047, 1060, 1069, 1074, 1097, 1118, 1154, 1162, 1206, 1226, 1230, 1252, 1262, 1274, 1302, 1334, 1392, 1415, 1459, 1459, 1474, 1477, 1486, 1518, 1526, 3018, 3035, 3039, 3060, 3078, 3090, 3100, 3139, 3144, 3148, 3173, 3225, 3238, 3856
Zero-point energy: 535.4 kJ/mol
Entropy at 298.15 K (vibrations below 60 cm^-1 counted as 60): 469.7 J/(mol K)
Rotational constants (GHz): 1.119, 0.730, 0.500